**Calculated conformers (gas phase, atoms numbered as in the SMILES, hydrogens last, ±0.1 kcal/mol)**

NNc1ncn[nH]1

| conformer | shape | relative energy (kcal/mol) |
| --- | --- | --- |
| 1 | H8-N1-N2-C3 95°; N1-N2-C3-N4 -159° | 0.00 |
| 2 | H8-N1-N2-C3 -25°; N1-N2-C3-N4 -10° | 1.14 |
| 3 | H8-N1-N2-C3 -87°; N1-N2-C3-N4 -153° | 2.30 |

OC[C@@H](c1nsc(Cl)n1)c1nnco1

| conformer | shape | relative energy (kcal/mol) |
| --- | --- | --- |
| 1 | H15-O1-C2-C3 68°; O1-C2-C3-C4 175°; C2-C3-C4-N5 -106°; C2-C3-C10-N11 10°; hydrogen bond O1-H···N11 2.14 Å | 0.00 |
| 2 | H15-O1-C2-C3 71°; O1-C2-C3-C4 175°; C2-C3-C4-N5 100°; C2-C3-C10-N11 0°; hydrogen bond O1-H···N11 2.20 Å | 0.07 |
| 3 | H15-O1-C2-C3 -70°; O1-C2-C3-C4 64°; C2-C3-C4-N5 -4°; C2-C3-C10-N11 101°; hydrogen bond O1-H···N5 2.18 Å | 1.62 |
| 4 | H15-O1-C2-C3 -71°; O1-C2-C3-C4 65°; C2-C3-C4-N5 -7°; C2-C3-C10-N11 -53°; hydrogen bond O1-H···N5 2.18 Å | 1.68 |

CSc1cc(B(O)O)on1

| conformer | shape | relative energy (kcal/mol) |
| --- | --- | --- |
| 1 | C1-S2-C3-C4 0°; C4-C5-B6-O7 0°; C5-B6-O7-H15 180°; C5-B6-O8-H16 0° | 0.00 |
| 2 | C1-S2-C3-C4 -88°; C4-C5-B6-O7 0°; C5-B6-O7-H15 -180°; C5-B6-O8-H16 0° | 1.14 |
| 3 | C1-S2-C3-C4 0°; C4-C5-B6-O7 2°; C5-B6-O7-H15 0°; C5-B6-O8-H16 0° | 2.94 |

CC(=O)Nc1cc(NC(=O)c2ccc(CO)cc2)c(C(C)=O)[nH]1

| conformer | shape | relative energy (kcal/mol) |
| --- | --- | --- |
| 1 | C1-C2-N4-C5 180°; C2-N4-C5-C6 180°; C6-C7-N8-C9 0°; C7-N8-C9-O10 2°; N8-C9-C11-C12 12°; hydrogen bond N8-H···O22 1.97 Å; hydrogen bond N23-H···O3 1.99 Å | 0.00 |
| 2 | C1-C2-N4-C5 179°; C2-N4-C5-C6 180°; C6-C7-N8-C9 0°; C7-N8-C9-O10 0°; N8-C9-C11-C12 -1°; hydrogen bond N8-H···O22 1.97 Å; hydrogen bond N23-H···O3 1.99 Å | 0.02 |
| 3 | C1-C2-N4-C5 178°; C2-N4-C5-C6 -179°; C6-C7-N8-C9 1°; C7-N8-C9-O10 -1°; N8-C9-C11-C12 170°; hydrogen bond N8-H···O22 1.97 Å; hydrogen bond N23-H···O3 2.00 Å | 0.03 |
| 4 | C1-C2-N4-C5 -178°; C2-N4-C5-C6 178°; C6-C7-N8-C9 0°; C7-N8-C9-O10 1°; N8-C9-C11-C12 -3°; hydrogen bond N8-H···O22 1.98 Å; hydrogen bond N23-H···O3 2.00 Å | 0.82 |

CC#C/C=N/C[C@@H]1CO1

| conformer | shape | relative energy (kcal/mol) |
| --- | --- | --- |
| 1 | C4-N5-C6-C7 100°; N5-C6-C7-C8 13° | 0.00 |
| 2 | C4-N5-C6-C7 -112°; N5-C6-C7-C8 150° | 0.12 |
| 3 | C4-N5-C6-C7 125°; N5-C6-C7-C8 -99° | 0.50 |

CC#C/C=N\C[C@@H]1CO1

| conformer | shape | relative energy (kcal/mol) |
| --- | --- | --- |
| 1 | C4-N5-C6-C7 113°; N5-C6-C7-C8 -98° | 0.00 |
| 2 | C4-N5-C6-C7 99°; N5-C6-C7-C8 17° | 0.04 |
| 3 | C4-N5-C6-C7 99°; N5-C6-C7-C8 18° | 0.04 |
| 4 | C4-N5-C6-C7 -93°; N5-C6-C7-C8 -90° | 0.32 |
| 5 | C4-N5-C6-C7 -179°; N5-C6-C7-C8 -97° | 0.36 |